# Electron affinities of radicals (computed, isolated molecules, 298.15 K, machine-learned potential, ±1.9 kJ/mol)

radical: anion; electron affinity (kJ/mol)
- [CH2]S(=O)C(N)C(=O)O: [CH2-]S(=O)C(N)C(=O)O; 249.3
- CS(=O)[C](N)C(=O)O: CS(=O)[C-](N)C(=O)O; 189.9
- CC(=O)[CH]CC(=O)O: CC(=O)[CH-]CC(=O)O; 273.7
- CC(=O)C[CH]C(=O)O: CC(=O)C[CH-]C(=O)O; 178.9
- CC(=O)CCC([O])=O: CC(=O)CCC(=O)[O-]; 349.3
- [CH2]C(=O)CC(N)CCN: [CH2-]C(=O)CC(N)CCN; 208.5
- CC(=O)[CH]C(N)CCN: CC(=O)[CH-]C(N)CCN; 191.3
- CC(=O)CC([NH])CCN: CC(=O)CC([NH-])CCN; 134.8
- CC(=O)CC(N)CC[NH]: CC(=O)CC(N)CC[NH-]; 131.4